Calculated reaction thermochemistry (isolated molecules, 298.15 K, ±0.019 to 0.04 eV)

| reaction | type | ΔH (eV) | ΔG (eV) |
| --- | --- | --- | --- |
| CS(=O)(=O)C(CO)CO + chlorine (ClCl) → CS(=O)(=O)C(CO)C(O)Cl + hydrogen chloride (Cl) | chlorination of a saturated carbon | -1.427 | -1.408 |
| CS(=O)(=O)C(CO)CO → C=C(CO)S(C)(=O)=O + water (O) | loss of water | 0.502 | -0.029 |
| CS(=O)(=O)C(CO)CO + methane (C) → CC(CO)S(C)(=O)=O + methanol (CO) | exchange of groups with methane | 0.258 | 0.123 |
| CS(=O)(=O)C(CO)CO + chlorine (ClCl) → O=S(=O)(CCl)C(CO)CO + hydrogen chloride (Cl) | chlorination of a saturated carbon | -0.885 | -0.915 |
| CS(=O)(=O)C(CO)CO + methane (C) → ethanol (CCO) + CS(=O)(=O)CCO | exchange of groups with methane | 0.222 | 0.076 |
| CS(=O)(=O)C(CO)CO → CS(=O)(=O)C(C=O)CO + hydrogen ([H][H]) | loss of hydrogen from the alcohol | 0.884 | 0.463 |
| CS(=O)(=O)C(CO)Cc1ccc(Cl)cc1 + methane (C) → CC(CO)S(C)(=O)=O + Cc1ccc(Cl)cc1 | exchange of groups with methane | 0.140 | -0.019 |
| CS(=O)(=O)C(CO)Cc1ccc(Cl)cc1 + methane (C) → ethanol (CCO) + CS(=O)(=O)CCc1ccc(Cl)cc1 | exchange of groups with methane | 0.256 | 0.134 |
| CS(=O)(=O)C(CO)Cc1ccc(Cl)cc1 + chlorine (ClCl) → CS(=O)(=O)C(CO)Cc1ccc(Cl)cc1Cl + hydrogen chloride (Cl) | chlorination of the aromatic ring | -1.276 | -1.239 |
| CS(=O)(=O)C(CO)Cc1ccc(Cl)cc1 → CS(=O)(=O)C(C=O)Cc1ccc(Cl)cc1 + hydrogen ([H][H]) | loss of hydrogen from the alcohol | 0.927 | 0.516 |
| CS(=O)(=O)C(CO)Cc1ccc(Cl)cc1 + nitric acid (O[N+](=O)[O-]) → CS(=O)(=O)C(CO)Cc1ccc(Cl)cc1[N+](=O)[O-] + water (O) | nitration of the aromatic ring with nitric acid | -1.151 | -1.067 |
| CS(=O)(=O)C(CO)Cc1ccc(Cl)cc1 + chlorine (ClCl) → CS(=O)(=O)C(Cc1ccc(Cl)cc1)C(O)Cl + hydrogen chloride (Cl) | chlorination of a saturated carbon | -1.386 | -1.342 |
| CS(=O)(=O)C(CO)Cc1ccc(Cl)cc1 → C=C(Cc1ccc(Cl)cc1)S(C)(=O)=O + water (O) | loss of water | 0.472 | -0.030 |
| CS(=O)(=O)C(CO)Cc1ccc(Cl)cc1 + chlorine (ClCl) → CS(=O)(=O)C(CO)Cc1ccc(Cl)c(Cl)c1 + hydrogen chloride (Cl) | chlorination of the aromatic ring | -1.115 | -1.089 |
| CSC(C)CO + chlorine (ClCl) → CSC(C)(Cl)CO + hydrogen chloride (Cl) | chlorination of a saturated carbon | -1.371 | -1.327 |
| CSC(C)CO + chlorine (ClCl) → CSC(C)C(O)Cl + hydrogen chloride (Cl) | chlorination of a saturated carbon | -1.467 | -1.421 |
| CSC(C)CO + hydrogen peroxide (OO) → CC(CO)S(C)=O + water (O) | oxidation of the sulfur atom with hydrogen peroxide | -2.323 | -2.246 |
| CSC(C)CO + methane (C) → methanol (CO) + CSC(C)C | exchange of groups with methane | 0.310 | 0.209 |
| CSC(C)CO → C=C(C)SC + water (O) | loss of water | 0.367 | -0.125 |
| CSC(C)CO → CSC(C)C=O + hydrogen ([H][H]) | loss of hydrogen from the alcohol | 0.756 | 0.368 |